Calculated vibrations of CN(/C=C/N)CCF, C5H11FN2 (isolated molecules, harmonic)

Frequencies (harmonic, cm-1): 50, 103, 136, 169, 212, 272, 283, 306, 359, 394, 466, 544, 561, 764, 815, 833, 885, 924, 965, 1061, 1092, 1106, 1126, 1160, 1191, 1231, 1284, 1292, 1336, 1392, 1396, 1398, 1426, 1458, 1475, 1492, 1509, 1525, 1656, 1729, 2989, 3034, 3053, 3077, 3091, 3112, 3132, 3139, 3206, 3525, 3620
Zero-point energy: 4.485 eV
Entropy at 298.15 K (vibrations below 60 cm^-1 counted as 60): 394.7 J/(mol K)
Rotational constants (GHz): 3.438, 1.052, 0.999